Electron affinities of radicals (computed, isolated molecules, 298.15 K, machine-learned potential, ±1.9 kJ/mol)

radical                     anion                        electron affinity (kJ/mol)
[C]#CCNCN                   [C-]#CCNCN                   303
C#CC[N]CN                   C#CC[N-]CN                   118
C#CCNC[NH]                  C#CCNC[NH-]                  115
[C]#Cc1cccc(OCCc2ccccc2)c1  [C-]#Cc1cccc(OCCc2ccccc2)c1  307
CN(C)N1CC([NH])CC1=O        CN(C)N1CC([NH-])CC1=O        131
CN(C)N1CC(N)[CH]C1=O        CN(C)N1CC(N)[CH-]C1=O        178